Bond dissociation enthalpy by substituent, calculated (isolated molecules, 298.15 K, ±1.8 kJ/mol)

{"substituent": "vinyl", "molecule": "C=CCBC(=C)C", "product": "C=CC[B]C(=C)C + [H]", "bond_dissociation_enthalpy_kj_per_mol": 441}
{"substituent": "methylsulfonyl", "molecule": "C=C(C)BCS(C)(=O)=O", "product": "C=C(C)[B]CS(C)(=O)=O + [H]", "bond_dissociation_enthalpy_kj_per_mol": 441}
{"substituent": "ethynyl", "molecule": "C#CCBC(=C)C", "product": "C#CC[B]C(=C)C + [H]", "bond_dissociation_enthalpy_kj_per_mol": 441}
{"substituent": "cyanomethyl", "molecule": "C=C(C)BCCC#N", "product": "C=C(C)[B]CCC#N + [H]", "bond_dissociation_enthalpy_kj_per_mol": 438}
{"substituent": "4-methoxyphenyl", "molecule": "C=C(C)BCc1ccc(OC)cc1", "product": "C=C(C)[B]Cc1ccc(OC)cc1 + [H]", "bond_dissociation_enthalpy_kj_per_mol": 436}